# Computed reaction energies (isolated molecules, 298.15 K, ±2 kJ/mol)

reaction,type,reaction enthalpy (kJ/mol),ΔG (kJ/mol)
N=CCC=O + [H][H] (hydrogen) → NCCC=O,hydrogenation of the C=N bond,-103.5,-65.0
N=CCC=O + C (methane) → C=O (formaldehyde) + CCC=N,exchange of groups with methane,40.6,37.9
OCC1C=CC(O)C=C1 + ClCl (chlorine) → OC1C=CC(C(O)Cl)C=C1 + Cl (hydrogen chloride),chlorination of a saturated carbon,-141.1,-139.9
OCC1C=CC(O)C=C1 + [H][H] (hydrogen) → OCC1C=CC(O)CC1,hydrogenation of the C=C bond,-113.0,-78.2
CC(C)(C)CC=CF + Cl (hydrogen chloride) → CC(C)(C)CC(Cl)CF,addition of hydrogen chloride to the C=C bond,-53.8,-7.3
CC(C)(C)CC=CF + Cl (hydrogen chloride) → CC(C)(C)CCC(F)Cl,addition of hydrogen chloride to the C=C bond,-65.1,-19.7
CP(C)CCF + ClCl (chlorine) → CP(C)CC(F)Cl + Cl (hydrogen chloride),chlorination of a saturated carbon,-133.0,-129.2
CP(C)CCF + ClCl (chlorine) → CP(CCl)CCF + Cl (hydrogen chloride),chlorination of a saturated carbon,-115.6,-110.9
OCC1C=C1C(F)(F)F + ClCl (chlorine) → OCC1(Cl)C=C1C(F)(F)F + Cl (hydrogen chloride),chlorination of a saturated carbon,-136.1,-133.3
OCC1C=C1C(F)(F)F + BrBr (bromine) → OCC1C(Br)C1(Br)C(F)(F)F,addition of bromine to the C=C bond,-200.3,-147.1
O=C(CCO)OCCl → O=CCC(=O)OCCl + [H][H] (hydrogen),loss of hydrogen from the alcohol,90.0,50.6
O=C(CCO)OCCl + C (methane) → CCCO (1-propanol) + O=COCCl,exchange of groups with methane,57.4,45.9
COc1cnc(F)cn1 + ClCl (chlorine) → Fc1cnc(OCCl)cn1 + Cl (hydrogen chloride),chlorination of a saturated carbon,-120.5,-118.2
COc1cnc(F)cn1 + O[N+](=O)[O-] (nitric acid) → COc1ncc(F)nc1[N+](=O)[O-] + O (water),nitration of the aromatic ring with nitric acid,-89.9,-86.0
COC1=NCCO1 + ClCl (chlorine) → COC1=NC(Cl)CO1 + Cl (hydrogen chloride),chlorination of a saturated carbon,-133.9,-130.7
COC1=NCCO1 + [H][H] (hydrogen) → COC1NCCO1,hydrogenation of the C=N bond,-47.6,-10.6
O=C(S)CO + C (methane) → CC(=O)S + CO (methanol),exchange of groups with methane,20.9,10.9
O=C(S)CO + ClCl (chlorine) → O=C(S)C(O)Cl + Cl (hydrogen chloride),chlorination of a saturated carbon,-125.3,-121.6
O=C(O)CC(=O)NCF + CO (methanol) → COC(=O)CC(=O)NCF + O (water),esterification with methanol,-23.2,-17.1
O=C(O)CC(=O)NCF + ClCl (chlorine) → O=C(O)CC(=O)NC(F)Cl + Cl (hydrogen chloride),chlorination of a saturated carbon,-121.2,-118.5
NCNC(=O)OCS + ClCl (chlorine) → NC(Cl)NC(=O)OCS + Cl (hydrogen chloride),chlorination of a saturated carbon,-129.2,-126.0
NCNC(=O)OCS + O (water) → NCN + O=C(O)OCS,hydrolysis of the C(=O)-N bond,40.9,38.9
C=C(C)C=CC#N + Cl (hydrogen chloride) → C=C(C)CC(Cl)C#N,addition of hydrogen chloride to the C=C bond,-15.8,27.6
C=C(C)C=CC#N + O (water) → C=C(C)C(O)CC#N,addition of water to the C=C bond,-21.8,23.8